Computed bond strengths (gas phase, 298.15 K, machine-learned potential, ±2 kJ/mol)

O=[N+]([O-])c1ccncc1

| bond | radicals formed | bond dissociation enthalpy (kJ/mol) |
| --- | --- | --- |
| C-N | O=[N+][O-] + [c]1ccncc1 | 295 |
| C-H | O=[N+]([O-])c1c[c]ncc1 + [H] | 454 |
| C-H | O=[N+]([O-])c1[c]cncc1 + [H] | 487 |

OCc1cc(F)ccn1

| bond | radicals formed | bond dissociation enthalpy (kJ/mol) |
| --- | --- | --- |
| C-H | O[CH]c1cc(F)ccn1 + [H] | 333 |
| C-O | [OH] + [CH2]c1cc(F)ccn1 | 355 |
| C-C | [CH2]O + Fc1c[c]ncc1 | 410 |
| O-H | [O]Cc1cc(F)ccn1 + [H] | 445 |
| C-H | OCc1cc(F)c[c]n1 + [H] | 455 |
| C-H | OCc1[c]c(F)ccn1 + [H] | 485 |
| C-H | OCc1cc(F)[c]cn1 + [H] | 488 |
| C-F | OCc1c[c]ccn1 + [F] | 529 |

OCc1cc(O)ccn1

| bond | radicals formed | bond dissociation enthalpy (kJ/mol) |
| --- | --- | --- |
| C-H | O[CH]c1cc(O)ccn1 + [H] | 335 |
| C-O | [OH] + [CH2]c1cc(O)ccn1 | 357 |
| O-H | [O]c1ccnc(CO)c1 + [H] | 399 |
| C-C | [CH2]O + Oc1c[c]ncc1 | 410 |
| O-H | [O]Cc1cc(O)ccn1 + [H] | 444 |
| C-H | OCc1cc(O)c[c]n1 + [H] | 454 |
| C-O | OCc1c[c]ccn1 + [OH] | 472 |
| C-H | OCc1[c]c(O)ccn1 + [H] | 477 |
| C-H | OCc1cc(O)[c]cn1 + [H] | 480 |

OCc1cc(S)ccn1

| bond | radicals formed | bond dissociation enthalpy (kJ/mol) |
| --- | --- | --- |
| C-H | O[CH]c1cc(S)ccn1 + [H] | 334 |
| S-H | OCc1cc([S])ccn1 + [H] | 354 |
| C-O | [OH] + [CH2]c1cc(S)ccn1 | 355 |
| C-S | OCc1c[c]ccn1 + [SH] | 368 |
| C-C | [CH2]O + Sc1c[c]ncc1 | 409 |
| O-H | [O]Cc1cc(S)ccn1 + [H] | 444 |
| C-H | OCc1cc(S)c[c]n1 + [H] | 454 |
| C-H | OCc1[c]c(S)ccn1 + [H] | 475 |
| C-H | OCc1cc(S)[c]cn1 + [H] | 478 |

OCc1ccnc(F)c1

| bond | radicals formed | bond dissociation enthalpy (kJ/mol) |
| --- | --- | --- |
| C-O | [OH] + [CH2]c1ccnc(F)c1 | 343 |
| C-H | O[CH]c1ccnc(F)c1 + [H] | 345 |
| C-C | [CH2]O + Fc1c[c]ccn1 | 416 |
| O-H | [O]Cc1ccnc(F)c1 + [H] | 441 |
| C-H | OCc1c[c]nc(F)c1 + [H] | 455 |
| C-H | OCc1[c]c(F)ncc1 + [H] | 481 |
| C-H | OCc1[c]cnc(F)c1 + [H] | 484 |
| C-F | OCc1c[c]ncc1 + [F] | 529 |

OCc1ccnc(S)c1

| bond | radicals formed | bond dissociation enthalpy (kJ/mol) |
| --- | --- | --- |
| C-O | [OH] + [CH2]c1ccnc(S)c1 | 344 |
| C-H | O[CH]c1ccnc(S)c1 + [H] | 347 |
| C-S | OCc1c[c]ncc1 + [SH] | 356 |
| S-H | OCc1ccnc([S])c1 + [H] | 362 |
| C-C | [CH2]O + Sc1c[c]ccn1 | 414 |
| O-H | [O]Cc1ccnc(S)c1 + [H] | 440 |
| C-H | OCc1c[c]nc(S)c1 + [H] | 452 |
| C-H | OCc1[c]c(S)ncc1 + [H] | 475 |
| C-H | OCc1[c]cnc(S)c1 + [H] | 477 |

Oc1ccnc(Br)c1

| bond | radicals formed | bond dissociation enthalpy (kJ/mol) |
| --- | --- | --- |
| C-Br | Oc1c[c]ncc1 + [Br] | 324 |
| O-H | [O]c1ccnc(Br)c1 + [H] | 400 |
| C-H | Oc1c[c]nc(Br)c1 + [H] | 454 |
| C-O | [OH] + Brc1c[c]ccn1 | 472 |
| C-H | Oc1[c]c(Br)ncc1 + [H] | 481 |
| C-H | Oc1[c]cnc(Br)c1 + [H] | 481 |

Oc1ccnc(F)c1

| bond | radicals formed | bond dissociation enthalpy (kJ/mol) |
| --- | --- | --- |
| O-H | [O]c1ccnc(F)c1 + [H] | 401 |
| C-H | Oc1c[c]nc(F)c1 + [H] | 455 |
| C-O | [OH] + Fc1c[c]ccn1 | 474 |
| C-H | Oc1[c]cnc(F)c1 + [H] | 483 |
| C-H | Oc1[c]c(F)ncc1 + [H] | 484 |
| C-F | Oc1c[c]ncc1 + [F] | 529 |